Geometry (calculated, isolated molecules, Å, at the energy minimum)

30
C12H15NOS
H -0.3417 -2.0957 -3.8542
C 0.9432 1.4177 1.8844
C -0.3487 1.5322 -2.5490
H 0.9034 -1.5179 -1.8045
C -0.3488 -1.0776 -3.4915
H -0.0113 -1.6222 4.6471
H -0.3442 2.5540 -2.1899
C 0.3601 0.5550 -1.8477
H -0.7706 -3.2082 4.3986
C -0.6419 -2.2093 3.9846
S 0.1872 -2.4313 2.4031
C 0.3517 -0.7513 -2.3341
H -0.5694 1.9010 0.3786
C -1.0522 -0.0965 -4.1793
H -1.5878 1.9821 -4.2392
O 1.9786 -0.2054 3.4001
H 1.8000 0.1173 -0.3324
C -1.0494 1.2119 -3.7051
H -0.7954 -0.8168 0.1320
N 0.3468 -0.8332 1.8986
C 1.2041 0.0590 2.5104
H -1.5949 -0.3470 -5.0796
H -1.6169 -1.7459 3.8565
H -1.5393 0.0281 1.4972
H 1.6569 1.8235 -0.7221
C 0.1436 1.1125 0.6162
H 1.8817 1.9376 1.7059
C 1.0839 0.9052 -0.5778
H 0.3644 2.0012 2.6029
C -0.5930 -0.1799 0.9902
SMILES: CSN1C[C@H](Cc2ccccc2)CC1=O